Enthalpies of homolysis (calculated, gas phase, 298.15 K, machine-learned potential, ±2 kJ/mol)

COC(=O)C1CC(C#N)OC1=O

bond	radicals formed	enthalpy of homolysis (kJ/mol)
C-C	COC(=O)C1C[CH]OC1=O + [C]#N	472
C-O	methoxy radical (C[O]) + N#CC1CC([C]=O)C(=O)O1	431
C-H	COC(=O)C1[CH]C(C#N)OC1=O + hydrogen atom ([H])	426
C-H	[CH2]OC(=O)C1CC(C#N)OC1=O + hydrogen atom ([H])	420
C-H	COC(=O)[C]1CC(C#N)OC1=O + hydrogen atom ([H])	392
C-O	methyl radical ([CH3]) + N#CC1CC(C([O])=O)C(=O)O1	382
C-H	COC(=O)C1C[C](C#N)OC1=O + hydrogen atom ([H])	374
C-C	CO[C]=O + N#CC1C[CH]C(=O)O1	363

COC(=O)C1CC(C(=O)OC)C(=O)O1

bond	radicals formed	enthalpy of homolysis (kJ/mol)
C-O	COC(=O)C1CC([C]=O)C(=O)O1 + methoxy radical (C[O])	427
C-H	COC(=O)C1[CH]C(C(=O)OC)C(=O)O1 + hydrogen atom ([H])	425
C-O	methoxy radical (C[O]) + COC(=O)C1CC([C]=O)OC1=O	424
C-H	[CH2]OC(=O)C1CC(C(=O)OC)OC1=O + hydrogen atom ([H])	419
C-H	[CH2]OC(=O)C1CC(C(=O)OC)C(=O)O1 + hydrogen atom ([H])	419
C-H	COC(=O)[C]1CC(C(=O)OC)OC1=O + hydrogen atom ([H])	391
C-O	methyl radical ([CH3]) + COC(=O)C1CC(C([O])=O)OC1=O	377
C-H	COC(=O)[C]1CC(C(=O)OC)C(=O)O1 + hydrogen atom ([H])	377
C-O	COC(=O)C1CC(C([O])=O)C(=O)O1 + methyl radical ([CH3])	376
C-C	CO[C]=O + COC(=O)C1C[CH]OC1=O	374
C-C	COC(=O)C1C[CH]C(=O)O1 + CO[C]=O	365

COC(=O)C1CC(C(C)(C)C)OC1=O

bond	radicals formed	enthalpy of homolysis (kJ/mol)
C-H	[CH2]C(C)(C)C1CC(C(=O)OC)C(=O)O1 + hydrogen atom ([H])	427
C-O	methoxy radical (C[O]) + CC(C)(C)C1CC([C]=O)C(=O)O1	426
C-H	[CH2]OC(=O)C1CC(C(C)(C)C)OC1=O + hydrogen atom ([H])	419
C-H	COC(=O)C1[CH]C(C(C)(C)C)OC1=O + hydrogen atom ([H])	418
C-H	COC(=O)C1C[C](C(C)(C)C)OC1=O + hydrogen atom ([H])	403
C-H	COC(=O)[C]1CC(C(C)(C)C)OC1=O + hydrogen atom ([H])	387
C-O	methyl radical ([CH3]) + CC(C)(C)C1CC(C([O])=O)C(=O)O1	376
C-C	COC(=O)C1CC([C](C)C)OC1=O + methyl radical ([CH3])	369
C-C	COC(=O)C1C[CH]OC1=O + tert-butyl radical (C[C](C)C)	366
C-C	CO[C]=O + CC(C)(C)C1C[CH]C(=O)O1	362

COC(=O)C1CC(C(C)=O)C(=O)O1

bond	radicals formed	enthalpy of homolysis (kJ/mol)
C-O	methoxy radical (C[O]) + CC(=O)C1CC([C]=O)OC1=O	426
C-H	[CH2]OC(=O)C1CC(C(C)=O)C(=O)O1 + hydrogen atom ([H])	422
C-H	COC(=O)C1[CH]C(C(C)=O)C(=O)O1 + hydrogen atom ([H])	422
C-H	[CH2]C(=O)C1CC(C(=O)OC)OC1=O + hydrogen atom ([H])	403
C-O	methyl radical ([CH3]) + CC(=O)C1CC(C([O])=O)OC1=O	380
C-H	COC(=O)[C]1CC(C(C)=O)C(=O)O1 + hydrogen atom ([H])	380
C-H	COC(=O)C1C[C](C(C)=O)C(=O)O1 + hydrogen atom ([H])	379
C-C	CO[C]=O + CC(=O)C1C[CH]OC1=O	377
C-C	COC(=O)C1CC([C]=O)C(=O)O1 + methyl radical ([CH3])	372
C-C	COC(=O)C1C[CH]C(=O)O1 + acetyl radical (C[C]=O)	334

COC(=O)C1CC(C(C)=O)OC1=O

bond	radicals formed	enthalpy of homolysis (kJ/mol)
C-O	methoxy radical (C[O]) + CC(=O)C1CC([C]=O)C(=O)O1	427
C-H	[CH2]OC(=O)C1CC(C(C)=O)OC1=O + hydrogen atom ([H])	421
C-H	COC(=O)C1[CH]C(C(C)=O)OC1=O + hydrogen atom ([H])	415
C-H	[CH2]C(=O)C1CC(C(=O)OC)C(=O)O1 + hydrogen atom ([H])	402
C-H	COC(=O)[C]1CC(C(C)=O)OC1=O + hydrogen atom ([H])	390
C-O	methyl radical ([CH3]) + CC(=O)C1CC(C([O])=O)C(=O)O1	380
C-C	COC(=O)C1CC([C]=O)OC1=O + methyl radical ([CH3])	366
C-H	COC(=O)C1C[C](C(C)=O)OC1=O + hydrogen atom ([H])	364
C-C	CO[C]=O + CC(=O)C1C[CH]C(=O)O1	362
C-C	COC(=O)C1C[CH]OC1=O + acetyl radical (C[C]=O)	340

COC(=O)C1CC(C(F)(F)F)C(=O)O1

bond	radicals formed	enthalpy of homolysis (kJ/mol)
C-F	COC(=O)C1CC([C](F)F)C(=O)O1 + fluorine atom ([F])	529
C-O	methoxy radical (C[O]) + O=[C]C1CC(C(F)(F)F)C(=O)O1	426
C-H	COC(=O)C1[CH]C(C(F)(F)F)C(=O)O1 + hydrogen atom ([H])	422
C-H	[CH2]OC(=O)C1CC(C(F)(F)F)C(=O)O1 + hydrogen atom ([H])	420
C-H	COC(=O)C1C[C](C(F)(F)F)C(=O)O1 + hydrogen atom ([H])	411
C-C	COC(=O)C1C[CH]C(=O)O1 + F[C](F)F	385
C-O	methyl radical ([CH3]) + [O]C(=O)C1CC(C(F)(F)F)C(=O)O1	381
C-H	COC(=O)[C]1CC(C(F)(F)F)C(=O)O1 + hydrogen atom ([H])	378
C-C	CO[C]=O + O=C1O[CH]CC1C(F)(F)F	374

COC(=O)C1CC(C(N)=O)C(=O)O1

bond	radicals formed	enthalpy of homolysis (kJ/mol)
N-H	COC(=O)C1CC(C([NH])=O)C(=O)O1 + hydrogen atom ([H])	482
C-N	COC(=O)C1CC([C]=O)C(=O)O1 + amino radical ([NH2])	439
C-O	methoxy radical (C[O]) + NC(=O)C1CC([C]=O)OC1=O	426
C-H	COC(=O)C1[CH]C(C(N)=O)C(=O)O1 + hydrogen atom ([H])	422
C-H	[CH2]OC(=O)C1CC(C(N)=O)C(=O)O1 + hydrogen atom ([H])	420
C-H	COC(=O)[C]1CC(C(N)=O)C(=O)O1 + hydrogen atom ([H])	381
C-H	COC(=O)C1C[C](C(N)=O)C(=O)O1 + hydrogen atom ([H])	380
C-O	methyl radical ([CH3]) + NC(=O)C1CC(C([O])=O)OC1=O	380
C-C	CO[C]=O + NC(=O)C1C[CH]OC1=O	377
C-C	COC(=O)C1C[CH]C(=O)O1 + N[C]=O	357

COC(=O)C1CC(C(N)=O)OC1=O

bond	radicals formed	enthalpy of homolysis (kJ/mol)
N-H	COC(=O)C1CC(C([NH])=O)OC1=O + hydrogen atom ([H])	485
C-N	COC(=O)C1CC([C]=O)OC1=O + amino radical ([NH2])	432
C-O	methoxy radical (C[O]) + NC(=O)C1CC([C]=O)C(=O)O1	429
C-H	COC(=O)C1[CH]C(C(N)=O)OC1=O + hydrogen atom ([H])	420
C-H	[CH2]OC(=O)C1CC(C(N)=O)OC1=O + hydrogen atom ([H])	419
C-H	COC(=O)[C]1CC(C(N)=O)OC1=O + hydrogen atom ([H])	388
C-H	COC(=O)C1C[C](C(N)=O)OC1=O + hydrogen atom ([H])	381
C-O	methyl radical ([CH3]) + NC(=O)C1CC(C([O])=O)C(=O)O1	378
C-C	COC(=O)C1C[CH]OC1=O + N[C]=O	362
C-C	CO[C]=O + NC(=O)C1C[CH]C(=O)O1	358